# Calculated tautomers (isolated molecules, 298.15 K, from a machine-learned potential, ±0.4 kcal/mol)

tautomer A	tautomer B	ΔH (A to B) (kcal/mol)	ΔG (A to B) (kcal/mol)
C=CC(C)(C)CC(=O)O	C=CC(C)(C)C=C(O)O	23.5	23.6
C=CC(C)(C)CC(C)=O	C=CC(C)(C)C=C(C)O	8.7	9.1
C=CC(C)(C)CC(C)=O	C=CC(C)(C)CC(=C)O	10.7	11.5
C=CC(C)(C)CC(N)=O	C=CC(C)(C)C=C(N)O	22.4	22.5
C=CC(C)(C)CC(N)=O	C=CC(C)(C)CC(=N)O	11.9	11.9